## Computed electron affinities of radicals (gas phase, 298.15 K, ±0.02 eV)

radical            anion               electron affinity (eV)
CN(C)[CH]C(=O)OCO  CN(C)[CH-]C(=O)OCO  1.442